# Calculated conformers (isolated molecules, atoms numbered as in the SMILES, hydrogens last, ±0.004 eV)

## C#Cc1ccc(C(=O)O)cc1OC

| conformer | shape | energy above the lowest (eV) |
| --- | --- | --- |
| 1 | C5-C6-C7-O8 180°; C6-C7-O9-H17 180°; C10-C11-O12-C13 0° | 0.000 |
| 2 | C5-C6-C7-O8 0°; C6-C7-O9-H17 180°; C10-C11-O12-C13 103° | 0.131 |
| 3 | C5-C6-C7-O8 -180°; C6-C7-O9-H17 180°; C10-C11-O12-C13 -104° | 0.133 |

## Fc1ccc([C@H]2C=C[C@@H]([C@@H]3CO3)C=C2)cc1

| conformer | shape | energy above the lowest (eV) |
| --- | --- | --- |
| 1 | C4-C5-C6-C7 122°; C8-C9-C10-C11 -92° | 0.000 |
| 2 | C4-C5-C6-C7 -73°; C8-C9-C10-C11 -92° | 0.001 |
| 3 | C4-C5-C6-C7 118°; C8-C9-C10-C11 140° | 0.006 |
| 4 | C4-C5-C6-C7 113°; C8-C9-C10-C11 27° | 0.008 |

## Fc1ccc([C@H]2C=C[C@H]([C@@H]3CO3)C=C2)cc1

| conformer | shape | energy above the lowest (eV) |
| --- | --- | --- |
| 1 | C4-C5-C6-C7 -61°; C8-C9-C10-C11 144° | 0.000 |
| 2 | C4-C5-C6-C7 119°; C8-C9-C10-C11 -97° | 0.018 |
| 3 | C4-C5-C6-C7 119°; C8-C9-C10-C11 19° | 0.080 |